Acidities (computed, isolated molecules, 298.15 K, ±0.5 kcal/mol):

Nc1ccc(-c2ccccc2)[nH]1:

ion formed,atom,deprotonation enthalpy (kcal/mol)
Nc1ccc(-c2ccccc2)[n-]1,N,346.9
[NH-]c1ccc(-c2ccccc2)[nH]1,N,357.7

Nc1ccc(Br)[nH]1:

ion formed,atom,deprotonation enthalpy (kcal/mol)
Nc1ccc(Br)[n-]1,N,345.4
[NH-]c1ccc(Br)[nH]1,N,362.1